# Vibrations, computed (gas phase, harmonic)

## COC(=O)[C@@]1(N)CCCS[C@@H]1[C@H](OC)[C@@H](N)O, C10H20N2O4S

Vibrational wavenumbers, cm⁻¹: 20, 58, 75, 80, 98, 116, 132, 140, 162, 175, 189, 214, 234, 245, 253, 262, 276, 298, 308, 314, 341, 359, 364, 376, 385, 463, 485, 527, 562, 598, 694, 710, 712, 749, 792, 839, 846, 851, 866, 892, 898, 933, 962, 1001, 1025, 1049, 1054, 1071, 1100, 1110, 1135, 1152, 1161, 1184, 1185, 1194, 1211, 1216, 1220, 1229, 1242, 1251, 1287, 1307, 1317, 1326, 1352, 1368, 1384, 1403, 1407, 1413, 1456, 1469, 1476, 1480, 1487, 1490, 1495, 1495, 1508, 1527, 1643, 1653, 1778, 3013, 3021, 3037, 3041, 3042, 3043, 3062, 3063, 3085, 3099, 3104, 3110, 3144, 3144, 3176, 3494, 3506, 3598, 3613, 3826
Zero-point energy: 197.8 kcal/mol
Entropy at 298.15 K (vibrations below 60 cm^-1 counted as 60): 581.9 J/(mol K)
Rotational constants (GHz): 0.478, 0.446, 0.285

## COC(=O)[C@@]1(N)CCCS[C@H]1[C@@H](OC)[C@@H](N)O, C10H20N2O4S

Vibrational wavenumbers, cm⁻¹: 30, 51, 69, 91, 104, 128, 131, 147, 163, 169, 178, 206, 237, 260, 273, 284, 294, 299, 322, 332, 356, 366, 378, 391, 413, 464, 502, 512, 533, 592, 631, 696, 708, 780, 817, 826, 852, 872, 885, 892, 905, 911, 992, 999, 1027, 1030, 1067, 1093, 1102, 1113, 1124, 1133, 1141, 1185, 1186, 1189, 1195, 1209, 1222, 1227, 1239, 1272, 1286, 1294, 1318, 1336, 1346, 1382, 1382, 1409, 1424, 1426, 1450, 1469, 1478, 1483, 1488, 1496, 1497, 1498, 1508, 1538, 1660, 1665, 1785, 3009, 3036, 3039, 3041, 3044, 3066, 3091, 3095, 3108, 3111, 3119, 3121, 3148, 3149, 3179, 3499, 3502, 3587, 3587, 3779
Zero-point energy: 198.3 kcal/mol
Entropy at 298.15 K (vibrations below 60 cm^-1 counted as 60): 577.3 J/(mol K)
Rotational constants (GHz): 0.610, 0.353, 0.282